## Bond dissociation enthalpies (computed, gas phase, 298.15 K, some bonds left out, ±0.4 kcal/mol)

### NCc1ccncn1

| bond | radicals formed | bond dissociation enthalpy (kcal/mol) |
| --- | --- | --- |
| C-H | NCc1[c]cncn1 + [H] (hydrogen atom) | 114.1 |
| C-H | NCc1ccn[c]n1 + [H] (hydrogen atom) | 108.5 |
| C-H | NCc1c[c]ncn1 + [H] (hydrogen atom) | 106.7 |
| N-H | [NH]Cc1ccncn1 + [H] (hydrogen atom) | 99.7 |
| C-C | [CH2]N + [c]1ccncn1 | 92.4 |
| C-N | [NH2] (amino radical) + [CH2]c1ccncn1 | 75.9 |
| C-H | N[CH]c1ccncn1 + [H] (hydrogen atom) | 75.4 |

### Cc1ccc(C=CCCO)cc1

| bond | radicals formed | bond dissociation enthalpy (kcal/mol) |
| --- | --- | --- |
| C-C | Cc1cc[c]cc1 + [CH]=CCCO | 117.2 |
| C-H | Cc1c[c]c(C=CCCO)cc1 + [H] (hydrogen atom) | 112.8 |
| C-H | Cc1[c]cc(C=CCCO)cc1 + [H] (hydrogen atom) | 112.3 |
| C-H | Cc1ccc(C=[C]CCO)cc1 + [H] (hydrogen atom) | 108.0 |
| O-H | Cc1ccc(C=CCC[O])cc1 + [H] (hydrogen atom) | 106.1 |
| C-H | Cc1ccc([C]=CCCO)cc1 + [H] (hydrogen atom) | 104.3 |
| C-C | [CH3] (methyl radical) + OCCC=Cc1cc[c]cc1 | 103.6 |
| C-C | [CH]=Cc1ccc(C)cc1 + [CH2]CO | 102.3 |
| C-O | [CH2]CC=Cc1ccc(C)cc1 + [OH] (hydroxyl radical) | 95.6 |
| C-H | Cc1ccc(C=CC[CH]O)cc1 + [H] (hydrogen atom) | 94.8 |
| C-H | [CH2]c1ccc(C=CCCO)cc1 + [H] (hydrogen atom) | 88.1 |
| C-H | Cc1ccc(C=C[CH]CO)cc1 + [H] (hydrogen atom) | 82.2 |
| C-C | [CH2]C=Cc1ccc(C)cc1 + [CH2]O | 68.6 |

### NCCC(N)CO

| bond | radicals formed | bond dissociation enthalpy (kcal/mol) |
| --- | --- | --- |
| O-H | NCCC(N)C[O] + [H] (hydrogen atom) | 106.3 |
| N-H | [NH]CCC(N)CO + [H] (hydrogen atom) | 100.9 |
| N-H | [NH]C(CO)CCN + [H] (hydrogen atom) | 100.7 |
| C-H | NC[CH]C(N)CO + [H] (hydrogen atom) | 98.7 |
| C-O | [CH2]C(N)CCN + [OH] (hydroxyl radical) | 97.1 |
| C-H | N[CH]CC(N)CO + [H] (hydrogen atom) | 94.0 |
| C-H | NCCC(N)[CH]O + [H] (hydrogen atom) | 93.7 |
| C-H | NCC[C](N)CO + [H] (hydrogen atom) | 90.0 |
| C-N | [NH2] (amino radical) + [CH2]CC(N)CO | 86.9 |
| C-N | NCC[CH]CO + [NH2] (amino radical) | 86.7 |
| C-C | [CH2]CN + N[CH]CO | 85.0 |
| C-C | [CH2]N + [CH2]C(N)CO | 82.9 |
| C-C | N[CH]CCN + [CH2]O | 82.8 |

### CCCC[N+](=O)[O-]

| bond | radicals formed | bond dissociation enthalpy (kcal/mol) |
| --- | --- | --- |
| C-H | [CH2]CCC[N+](=O)[O-] + [H] (hydrogen atom) | 101.6 |
| C-H | CC[CH]C[N+](=O)[O-] + [H] (hydrogen atom) | 99.5 |
| C-H | C[CH]CC[N+](=O)[O-] + [H] (hydrogen atom) | 99.2 |
| C-H | CCC[CH][N+](=O)[O-] + [H] (hydrogen atom) | 96.5 |
| C-C | [CH2]CC + [CH2][N+](=O)[O-] | 91.0 |
| C-C | [CH2]C (ethyl radical) + [CH2]C[N+](=O)[O-] | 90.5 |
| C-C | [CH3] (methyl radical) + [CH2]CC[N+](=O)[O-] | 90.1 |
| C-N | [CH2]CCC + O=[N+][O-] | 62.4 |

### ClCC1CS1

| bond | radicals formed | bond dissociation enthalpy (kcal/mol) |
| --- | --- | --- |
| C-H | ClCC1[CH]S1 + [H] (hydrogen atom) | 101.9 |
| C-H | ClC[C]1CS1 + [H] (hydrogen atom) | 100.1 |
| C-H | Cl[CH]C1CS1 + [H] (hydrogen atom) | 94.8 |
| C-C | [CH2]Cl + [CH]1CS1 | 91.3 |

### NCc1cccc(NC(=O)CO)c1

| bond | radicals formed | bond dissociation enthalpy (kcal/mol) |
| --- | --- | --- |
| C-H | NCc1cc[c]c(NC(=O)CO)c1 + [H] (hydrogen atom) | 113.8 |
| C-H | NCc1[c]c(NC(=O)CO)ccc1 + [H] (hydrogen atom) | 113.6 |
| C-H | NCc1[c]ccc(NC(=O)CO)c1 + [H] (hydrogen atom) | 113.4 |
| C-H | NCc1c[c]cc(NC(=O)CO)c1 + [H] (hydrogen atom) | 112.7 |
| C-N | NCc1c[c]ccc1 + [NH]C(=O)CO | 111.4 |
| O-H | NCc1cccc(NC(=O)C[O])c1 + [H] (hydrogen atom) | 105.2 |
| N-H | [NH]Cc1cccc(NC(=O)CO)c1 + [H] (hydrogen atom) | 99.8 |
| C-C | [CH2]N + O=C(CO)Nc1c[c]ccc1 | 95.8 |
| N-H | NCc1cccc([N]C(=O)CO)c1 + [H] (hydrogen atom) | 95.8 |
| C-O | [CH2]C(=O)Nc1cccc(CN)c1 + [OH] (hydroxyl radical) | 91.5 |
| C-N | [NH]c1cccc(CN)c1 + O=[C]CO | 85.8 |
| C-C | NCc1cccc(N[C]=O)c1 + [CH2]O | 85.4 |
| C-H | NCc1cccc(NC(=O)[CH]O)c1 + [H] (hydrogen atom) | 84.3 |
| C-H | N[CH]c1cccc(NC(=O)CO)c1 + [H] (hydrogen atom) | 80.9 |
| C-N | [NH2] (amino radical) + [CH2]c1cccc(NC(=O)CO)c1 | 73.8 |